## Bond strengths, calculated (gas phase, 298.15 K, ±0.02 eV)

### O=[N+]([O-])c1ccoc1

bond: radicals formed | bond dissociation enthalpy (eV)
- C-H: O=[N+]([O-])c1[c]coc1 + [H] (hydrogen atom) | 5.322
- C-H: O=[N+]([O-])c1[c]occ1 + [H] (hydrogen atom) | 5.311
- C-H: O=[N+]([O-])c1c[c]oc1 + [H] (hydrogen atom) | 5.244
- C-N: O=[N+][O-] + [c]1ccoc1 | 3.357

### OCc1cocc1Br

- C-H: OCc1co[c]c1Br + [H] (hydrogen atom) | 5.267
- C-H: OCc1[c]occ1Br + [H] (hydrogen atom) | 5.211
- C-C: [CH2]O + Brc1[c]coc1 | 4.698
- O-H: [O]Cc1cocc1Br + [H] (hydrogen atom) | 4.588
- C-Br: OCc1[c]coc1 + [Br] (bromine atom) | 3.787
- C-H: O[CH]c1cocc1Br + [H] (hydrogen atom) | 3.699
- C-O: [OH] (hydroxyl radical) + [CH2]c1cocc1Br | 3.571

### OCc1cocc1F

- C-F: OCc1[c]coc1 + [F] (fluorine atom) | 5.500
- C-H: OCc1co[c]c1F + [H] (hydrogen atom) | 5.281
- C-H: OCc1[c]occ1F + [H] (hydrogen atom) | 5.190
- C-C: [CH2]O + Fc1[c]coc1 | 4.648
- O-H: [O]Cc1cocc1F + [H] (hydrogen atom) | 4.569
- C-H: O[CH]c1cocc1F + [H] (hydrogen atom) | 3.683
- C-O: [OH] (hydroxyl radical) + [CH2]c1cocc1F | 3.546

### OCc1cocc1S

- C-H: OCc1co[c]c1S + [H] (hydrogen atom) | 5.237
- C-H: OCc1[c]occ1S + [H] (hydrogen atom) | 5.178
- C-C: [CH2]O + Sc1[c]coc1 | 4.709
- O-H: [O]Cc1cocc1S + [H] (hydrogen atom) | 4.611
- C-S: OCc1[c]coc1 + [SH] (sulfanyl radical) | 4.150
- C-H: O[CH]c1cocc1S + [H] (hydrogen atom) | 3.720
- C-O: [OH] (hydroxyl radical) + [CH2]c1cocc1S | 3.593
- S-H: OCc1cocc1[S] + [H] (hydrogen atom) | 3.359

### Oc1cocc1Cl

- C-H: Oc1[c]occ1Cl + [H] (hydrogen atom) | 5.281
- C-H: Oc1co[c]c1Cl + [H] (hydrogen atom) | 5.250
- C-O: [OH] (hydroxyl radical) + Clc1[c]coc1 | 5.004
- C-Cl: Oc1[c]coc1 + [Cl] (chlorine atom) | 4.429
- O-H: [O]c1cocc1Cl + [H] (hydrogen atom) | 3.603

### Oc1cocc1F

- C-F: Oc1[c]coc1 + [F] (fluorine atom) | 5.499
- C-H: Oc1[c]occ1F + [H] (hydrogen atom) | 5.271
- C-H: Oc1co[c]c1F + [H] (hydrogen atom) | 5.265
- C-O: [OH] (hydroxyl radical) + Fc1[c]coc1 | 4.930
- O-H: [O]c1cocc1F + [H] (hydrogen atom) | 3.587